Enthalpies of homolysis (calculated, gas phase, 298.15 K, from a machine-learned potential, ±0.4 kcal/mol):

**NCC(=O)CO**

bond: radicals formed | enthalpy of homolysis (kcal/mol)
- C-H: N[CH]C(=O)CO + [H] (hydrogen atom) | 76.0
- C-C: [CH2]N + O=[C]CO | 79.5
- C-N: [NH2] (amino radical) + [CH2]C(=O)CO | 80.0
- C-H: NCC(=O)[CH]O + [H] (hydrogen atom) | 81.3
- C-C: NC[C]=O + [CH2]O | 81.6
- C-O: [CH2]C(=O)CN + [OH] (hydroxyl radical) | 89.7
- N-H: [NH]CC(=O)CO + [H] (hydrogen atom) | 100.8
- O-H: NCC(=O)C[O] + [H] (hydrogen atom) | 107.5

**FCNc1ccccc1**

- C-N: [CH2]F + [NH]c1ccccc1 | 80.6
- N-H: FC[N]c1ccccc1 + [H] (hydrogen atom) | 92.0
- C-H: F[CH]Nc1ccccc1 + [H] (hydrogen atom) | 98.6
- C-N: [NH]CF + [c]1ccccc1 (phenyl radical) | 101.8
- C-F: [F] (fluorine atom) + [CH2]Nc1ccccc1 | 109.3
- C-H: FCNc1c[c]ccc1 + [H] (hydrogen atom) | 112.5
- C-H: FCNc1[c]cccc1 + [H] (hydrogen atom) | 112.8
- C-H: FCNc1cc[c]cc1 + [H] (hydrogen atom) | 113.6